Bonds broken and formed (computed, isolated molecules, 298.15 K, bond dissociation enthalpies in kcal/mol, machine-learned potential, ±0.6 kcal/mol):

C=C(C)c1cccnc1S(C)(=O)=O + CCl → Cc1cccnc1S(C)(=O)=O + C=C(C)Cl
Broken: C-C in C=C(C)c1cccnc1S(C)(=O)=O 113.9, C-Cl in CCl 83.6
Formed: C-C in Cc1cccnc1S(C)(=O)=O 107.0, C-Cl in C=C(C)Cl 94.0
ΔH = 197.5 - 201.0 = -3.5 kcal/mol